# Conformers of CCO[C@@](O)(/C=N\O)Cc1cnc[nH]1 (calculated, isolated molecules, atoms numbered as in the SMILES, hydrogens last, from a machine-learned potential, ±0.004 eV)

| conformer | shape | energy above the lowest (eV) |
| --- | --- | --- |
| 1 | C1-C2-O3-C4 169°; C2-O3-C4-O5 -66°; O3-C4-O5-H20 -74°; O3-C4-C6-N7 52°; C6-N7-O8-H22 179° | 0.000 |
| 2 | C1-C2-O3-C4 -165°; C2-O3-C4-O5 63°; O3-C4-O5-H20 68°; O3-C4-C6-N7 -76°; C6-N7-O8-H22 -177°; hydrogen bond O5-H···O8 1.89 Å; hydrogen bond N14-H···O5 2.26 Å | 0.049 |
| 3 | C1-C2-O3-C4 -170°; C2-O3-C4-O5 -162°; O3-C4-O5-H20 64°; O3-C4-C6-N7 -65°; C6-N7-O8-H22 -178°; hydrogen bond O5-H···O8 2.02 Å; hydrogen bond N14-H···O5 2.27 Å | 0.106 |
| 4 | C1-C2-O3-C4 178°; C2-O3-C4-O5 179°; O3-C4-O5-H20 63°; O3-C4-C6-N7 -66°; C6-N7-O8-H22 -177°; hydrogen bond O5-H···O8 1.98 Å; hydrogen bond N14-H···O5 2.23 Å | 0.123 |